# Computed proton affinities (gas phase, 298.15 K, machine-learned potential, ±0.5 kcal/mol)

## C1CCC2ONCC2C1

ion formed	atom	proton affinity (kcal/mol)
C1CCC2O[NH2+]CC2C1	N	221.2
C1CCC2[OH+]NCC2C1	O	200.7

## CCCC=CC(=O)COC(C)=O

ion formed	atom	proton affinity (kcal/mol)
CCCC=CC(=[OH+])COC(C)=O	O	211.7

## CSCOC(=O)NCC#N

ion formed	atom	proton affinity (kcal/mol)
CSCOC(=[OH+])NCC#N	O	202.7
C[SH+]COC(=O)NCC#N	S	197.1